**Conformers (computed, gas phase, atoms numbered as in the SMILES, hydrogens last, ±0.1 kcal/mol)**

**c1nnc2c(n1)CCCCN2**

conformer	shape	energy above the lowest (kcal/mol)
1	differs in other angles	0.00
2	differs in other angles	1.37
3	differs in other angles	2.19

**c1nnc2c(n1)CCCNCC2**

conformer	shape	energy above the lowest (kcal/mol)
1	differs in other angles	0.00
2	differs in other angles	4.16
3	differs in other angles	4.88
4	differs in other angles	6.36
5	differs in other angles	6.73

**c1nnc2c(n1)NC[C@H](CS[C@]13CCCC[C@H]1NCS3)C2**

conformer	shape	energy above the lowest (kcal/mol)
1	C8-C9-C10-S11 59°; C9-C10-S11-C12 65°; C10-S11-C12-C13 -93°; S11 on C12 equatorial; S20 on C12 axial; N18 on C17 equatorial	0.00
2	C8-C9-C10-S11 62°; C9-C10-S11-C12 167°; C10-S11-C12-C13 56°; S11 on C12 equatorial; S20 on C12 axial; N18 on C17 equatorial	0.83
3	C8-C9-C10-S11 171°; C9-C10-S11-C12 156°; C10-S11-C12-C13 179°; S11 on C12 axial; S20 on C12 equatorial; N18 on C17 axial	1.99
4	C8-C9-C10-S11 68°; C9-C10-S11-C12 -158°; C10-S11-C12-C13 -62°; S11 on C12 axial; S20 on C12 equatorial; N18 on C17 axial	2.00
5	C8-C9-C10-S11 179°; C9-C10-S11-C12 -64°; C10-S11-C12-C13 -48°; S11 on C12 axial; S20 on C12 equatorial; N18 on C17 axial	2.11

**c1nnc2c(n1)NC[C@H](CS[C@@]13CCCC[C@H]1NCS3)C2**

conformer	shape	energy above the lowest (kcal/mol)
1	C8-C9-C10-S11 169°; C9-C10-S11-C12 159°; C10-S11-C12-C13 70°; S11 on C12 axial; S20 on C12 equatorial; N18 on C17 equatorial	0.00
2	C8-C9-C10-S11 56°; C9-C10-S11-C12 64°; C10-S11-C12-C13 48°; S11 on C12 axial; S20 on C12 equatorial; N18 on C17 equatorial	0.00
3	C8-C9-C10-S11 103°; C9-C10-S11-C12 -72°; C10-S11-C12-C13 89°; S11 on C12 axial; S20 on C12 equatorial; N18 on C17 equatorial	1.34
4	C8-C9-C10-S11 170°; C9-C10-S11-C12 176°; C10-S11-C12-C13 134°; S11 on C12 axial; S20 on C12 equatorial; N18 on C17 equatorial	2.22
5	C8-C9-C10-S11 66°; C9-C10-S11-C12 97°; C10-S11-C12-C13 171°; S11 on C12 axial; S20 on C12 equatorial; N18 on C17 equatorial	2.69

**c1nnc2c(n1)NC[C@H](CS[C@@]13CCCC[C@@H]1NCS3)C2**

conformer	shape	energy above the lowest (kcal/mol)
1	C8-C9-C10-S11 48°; C9-C10-S11-C12 -130°; C10-S11-C12-C13 -72°; S11 on C12 equatorial; S20 on C12 axial; N18 on C17 equatorial; hydrogen bond N7-H···N18 2.16 Å	0.00
2	C8-C9-C10-S11 -67°; C9-C10-S11-C12 159°; C10-S11-C12-C13 63°; S11 on C12 axial; S20 on C12 equatorial; N18 on C17 axial	0.77
3	C8-C9-C10-S11 -179°; C9-C10-S11-C12 -67°; C10-S11-C12-C13 -163°; S11 on C12 axial; S20 on C12 equatorial; N18 on C17 axial	0.92
4	C8-C9-C10-S11 170°; C9-C10-S11-C12 164°; C10-S11-C12-C13 64°; S11 on C12 axial; S20 on C12 equatorial; N18 on C17 axial	1.12
5	C8-C9-C10-S11 66°; C9-C10-S11-C12 100°; C10-S11-C12-C13 180°; S11 on C12 axial; S20 on C12 equatorial; N18 on C17 axial	2.06

**c1nnc2c(n1)NCS[C@H]1CCCC[C@H]21**

conformer	shape	energy above the lowest (kcal/mol)
1	S9 on C10 equatorial; C4 on C15 equatorial	0.00
2	S9 on C10 equatorial; C4 on C15 equatorial	6.09